Tautomeric equilibria (calculated, isolated molecules, 298.15 K, ±0.02 eV):

{"tautomer_a": "COC(=O)C=Cc1ccc(N)cc1", "tautomer_b": "COC(=O)C=CC1=CCC(=N)C=C1", "delta_h_a_to_b_ev": 1.161, "delta_g_a_to_b_ev": 1.147, "b_at_equilibrium": "<1"}
{"tautomer_a": "COC(=O)C=Cc1ccc(N)cc1", "tautomer_b": "COC(=O)CC=C1C=CC(=N)C=C1", "delta_h_a_to_b_ev": 0.915, "delta_g_a_to_b_ev": 0.915, "b_at_equilibrium": "<1"}
{"tautomer_a": "COC(=O)C=Cc1ccc(N)cc1", "tautomer_b": "COC(O)=CC=C1C=CC(=N)C=C1", "delta_h_a_to_b_ev": 1.630, "delta_g_a_to_b_ev": 1.647, "b_at_equilibrium": "<1"}
{"tautomer_a": "COCC=CC(=O)OCC(=O)OC", "tautomer_b": "COCC=CC(=O)OC=C(O)OC", "delta_h_a_to_b_ev": 1.196, "delta_g_a_to_b_ev": 1.163, "b_at_equilibrium": "<1"}
{"tautomer_a": "COCOC(=O)C=CCC(=O)O", "tautomer_b": "COCOC(=O)CC=CC(=O)O", "delta_h_a_to_b_ev": 0.015, "delta_g_a_to_b_ev": 0.003, "b_at_equilibrium": 47}
{"tautomer_a": "COCOC(=O)C=CCC(=O)O", "tautomer_b": "COCOC(=O)C=CC=C(O)O", "delta_h_a_to_b_ev": 0.629, "delta_g_a_to_b_ev": 0.681, "b_at_equilibrium": "<1"}
{"tautomer_a": "COCOC(=O)C=CCC(=O)O", "tautomer_b": "COCOC(O)=CC=CC(=O)O", "delta_h_a_to_b_ev": 0.771, "delta_g_a_to_b_ev": 0.784, "b_at_equilibrium": "<1"}
{"tautomer_a": "COc1ccc(C=CC(=O)OCC(C)=O)cc1", "tautomer_b": "C=C(O)COC(=O)C=Cc1ccc(OC)cc1", "delta_h_a_to_b_ev": 0.387, "delta_g_a_to_b_ev": 0.432, "b_at_equilibrium": "<1"}
{"tautomer_a": "COc1ccc(C=CC(=O)OCC(C)=O)cc1", "tautomer_b": "COc1ccc(C=CC(=O)OC=C(C)O)cc1", "delta_h_a_to_b_ev": 0.401, "delta_g_a_to_b_ev": 0.437, "b_at_equilibrium": "<1"}